## Computed isomers of C15H19NO2 (gas phase, 298.15 K, ±3 kJ/mol)

isomer: enthalpy above the lowest of these (kJ/mol)
O=CC1(NC(=O)c2ccccc2)CCCCCC1: 0.0
C[C@@H](COC(=O)c1cccnc1)[C@@H]1C[C@H]2C[C@H]2C1: 81.9
O/N=C/[C@@H](CCc1ccccc1)[C@H]1C[C@@H]2OC[C@H]12: 366.7
O=C(Cc1ccccc1)[C@@H]1CC[C@H]2CCO[C@H]2N1: 52.4
O=C(Oc1ccccc1)[C@@]12CCCC[C@@H]1NCC2: 8.7
C(=N\c1ccc2c(c1)CCC2)/C1OCCCCO1: 126.8
O=C(Oc1ccccc1)[C@@H]1C[C@@H]2CCCN[C@@H]2C1: 8.8
C(#C[C@@]12CCCCO[C@H]1CNCC2)c1ccco1: 292.7
C[C@@H]1C[C@H]([C@H](O)c2cc3ccccc3[nH]2)CCO1: 14.3